Calculated positions (Å), a relaxed molecule. Atoms in the order of the SMILES, hydrogens last

**O=C(O)OC[N+](=O)[O-]**

Bonds of each atom but hydrogen, with their lengths:
O1: C2 1.20
C2: O1 1.20, O3 1.32, O4 1.34
O3: C2 1.32, H9 0.97
O4: C2 1.34, C5 1.39
C5: O4 1.39, N6 1.51, H10 1.08, H11 1.08
N6: C5 1.51, O7 1.22, O8 1.21
O7: N6 1.22
O8: N6 1.21

Angles: O1–C2–O3 127°, O1–C2–O4 125°, O3–C2–O4 108°, C2–O4–C5 115°, O4–C5–N6 111°, C5–N6–O7 119°, C5–N6–O8 114°, O7–N6–O8 127°

Positions:
O1 1.27 0.41 1.14
C2 0.08 0.34 1.29
O3 -0.63 0.88 2.26
O4 -0.76 -0.35 0.50
C5 -0.17 -0.90 -0.63
N6 0.03 0.15 -1.70
O7 -0.25 1.31 -1.44
O8 0.46 -0.28 -2.75
H9 -0.01 1.37 2.82
H10 -0.84 -1.63 -1.05
H11 0.82 -1.30 -0.44